Calculated conformers (isolated molecules, atoms numbered as in the SMILES, hydrogens last, ±0.1 kcal/mol)

C=C[C@H](CCO)N/C=C/S(C)(=O)=O:

conformer	shape	ΔE (kcal/mol)
1	C1-C2-C3-C4 -108°; C2-C3-C4-C5 -64°; C3-C4-C5-O6 -67°; C4-C5-O6-H22 -77°; C2-C3-N7-C8 -73°; hydrogen bond N7-H···O6 2.05 Å	0.00
2	C1-C2-C3-C4 -110°; C2-C3-C4-C5 81°; C3-C4-C5-O6 65°; C4-C5-O6-H22 73°; C2-C3-N7-C8 -165°	0.62
3	C1-C2-C3-C4 123°; C2-C3-C4-C5 -62°; C3-C4-C5-O6 -66°; C4-C5-O6-H22 -74°; C2-C3-N7-C8 -75°; hydrogen bond N7-H···O6 2.09 Å	0.68
4	C1-C2-C3-C4 -118°; C2-C3-C4-C5 174°; C3-C4-C5-O6 -66°; C4-C5-O6-H22 -176°; C2-C3-N7-C8 -134°	1.27
5	C1-C2-C3-C4 -115°; C2-C3-C4-C5 -57°; C3-C4-C5-O6 -62°; C4-C5-O6-H22 -77°; C2-C3-N7-C8 -71°; hydrogen bond N7-H···O6 2.12 Å	1.84

C=C[C@H](CCl)N/C=C/C#N:

conformer	shape	ΔE (kcal/mol)
1	C1-C2-C3-C4 -101°; C2-C3-C4-Cl5 -179°; C2-C3-N6-C7 -75°; C3-N6-C7-C8 13°	0.00
2	C1-C2-C3-C4 -114°; C2-C3-C4-Cl5 -66°; C2-C3-N6-C7 -71°; C3-N6-C7-C8 -9°	0.06
3	C1-C2-C3-C4 -116°; C2-C3-C4-Cl5 180°; C2-C3-N6-C7 -59°; C3-N6-C7-C8 -155°	0.69
4	C1-C2-C3-C4 143°; C2-C3-C4-Cl5 -63°; C2-C3-N6-C7 -161°; C3-N6-C7-C8 12°	0.75
5	C1-C2-C3-C4 -13°; C2-C3-C4-Cl5 174°; C2-C3-N6-C7 66°; C3-N6-C7-C8 -16°	2.44

C=C[C@H](CCl)N/C=C\C#N:

conformer	shape	ΔE (kcal/mol)
1	C1-C2-C3-C4 -114°; C2-C3-C4-Cl5 179°; C2-C3-N6-C7 -56°; C3-N6-C7-C8 -159°	0.00
2	C1-C2-C3-C4 -118°; C2-C3-C4-Cl5 -64°; C2-C3-N6-C7 -70°; C3-N6-C7-C8 159°	0.50
3	C1-C2-C3-C4 118°; C2-C3-C4-Cl5 -69°; C2-C3-N6-C7 -72°; C3-N6-C7-C8 -12°	0.75
4	C1-C2-C3-C4 -1°; C2-C3-C4-Cl5 177°; C2-C3-N6-C7 58°; C3-N6-C7-C8 158°	1.21
5	C1-C2-C3-C4 5°; C2-C3-C4-Cl5 174°; C2-C3-N6-C7 -146°; C3-N6-C7-C8 -168°	1.22

C=C[C@H](CCl)N/C=C\C(=O)OC:

conformer	shape	ΔE (kcal/mol)
1	C1-C2-C3-C4 127°; C2-C3-C4-Cl5 -66°; C2-C3-N6-C7 -86°; C3-N6-C7-C8 165°; C7-C8-C9-O10 -1°; hydrogen bond N6-H···O10 1.98 Å	0.00
2	C1-C2-C3-C4 -113°; C2-C3-C4-Cl5 178°; C2-C3-N6-C7 -52°; C3-N6-C7-C8 -165°; C7-C8-C9-O10 0°; hydrogen bond N6-H···O10 1.97 Å	0.17
3	C1-C2-C3-C4 -116°; C2-C3-C4-Cl5 -64°; C2-C3-N6-C7 -76°; C3-N6-C7-C8 166°; C7-C8-C9-O10 0°; hydrogen bond N6-H···O10 1.98 Å	0.47
4	C1-C2-C3-C4 -121°; C2-C3-C4-Cl5 62°; C2-C3-N6-C7 -87°; C3-N6-C7-C8 165°; C7-C8-C9-O10 1°; hydrogen bond N6-H···O10 1.95 Å	1.00